Computed electron affinities of radicals (isolated molecules, 298.15 K, machine-learned potential, ±0.5 kcal/mol)

radical,anion,electron affinity (kcal/mol)
[CH2]C(=O)c1coc(C)n1,[CH2-]C(=O)c1coc(C)n1,45.8
CN([CH]C(N)=O)[N+](=O)[O-],CN([CH-]C(N)=O)[N+](=O)[O-],48.1
O=CC([CH]C(=O)O)CO,O=CC([CH-]C(=O)O)CO,55.7
CSc1cccc2c1[N]C(F)=C2,CSc1cccc2cc(F)[n-]c12,64.9
O=C[C](CO)CC(=O)O,O=C[C-](CO)CC(=O)O,65.8
N#Cc1ccc(C=C[S])cc1,N#Cc1ccc(C=C[S-])cc1,66.3
CN(CC([NH])=O)[N+](=O)[O-],CN(CC([NH-])=O)[N+](=O)[O-],79.3
COCC1=CN=N[N]1,COCc1cnn[n-]1,83.2
[O]C(=O)CC(C=O)CO,O=CC(CO)CC(=O)[O-],94.2